## Bond dissociation enthalpies of C=CCC(=O)Nc1cccc(CO)c1, computed (isolated molecules, 298.15 K, ±2 kJ/mol)

{"bond": "C-H", "radicals_formed": "C=CCC(=O)Nc1[c]ccc(CO)c1 + hydrogen atom, [H]", "bond_dissociation_enthalpy_kj_per_mol": 474}
{"bond": "C-H", "radicals_formed": "C=CCC(=O)Nc1cc[c]c(CO)c1 + hydrogen atom, [H]", "bond_dissociation_enthalpy_kj_per_mol": 474}
{"bond": "C-H", "radicals_formed": "C=CCC(=O)Nc1[c]c(CO)ccc1 + hydrogen atom, [H]", "bond_dissociation_enthalpy_kj_per_mol": 474}
{"bond": "C-H", "radicals_formed": "C=CCC(=O)Nc1c[c]cc(CO)c1 + hydrogen atom, [H]", "bond_dissociation_enthalpy_kj_per_mol": 471}
{"bond": "C-N", "radicals_formed": "C=CCC([NH])=O + OCc1c[c]ccc1", "bond_dissociation_enthalpy_kj_per_mol": 469}
{"bond": "C-H", "radicals_formed": "[CH]=CCC(=O)Nc1cccc(CO)c1 + hydrogen atom, [H]", "bond_dissociation_enthalpy_kj_per_mol": 466}
{"bond": "C-H", "radicals_formed": "C=[C]CC(=O)Nc1cccc(CO)c1 + hydrogen atom, [H]", "bond_dissociation_enthalpy_kj_per_mol": 453}
{"bond": "O-H", "radicals_formed": "C=CCC(=O)Nc1cccc(C[O])c1 + hydrogen atom, [H]", "bond_dissociation_enthalpy_kj_per_mol": 438}
{"bond": "C-C", "radicals_formed": "C=CCC(=O)Nc1c[c]ccc1 + [CH2]O", "bond_dissociation_enthalpy_kj_per_mol": 415}
{"bond": "N-H", "radicals_formed": "C=CCC(=O)[N]c1cccc(CO)c1 + hydrogen atom, [H]", "bond_dissociation_enthalpy_kj_per_mol": 411}
{"bond": "C-C", "radicals_formed": "vinyl radical, [CH]=C + [CH2]C(=O)Nc1cccc(CO)c1", "bond_dissociation_enthalpy_kj_per_mol": 407}
{"bond": "C-N", "radicals_formed": "C=CC[C]=O + [NH]c1cccc(CO)c1", "bond_dissociation_enthalpy_kj_per_mol": 354}
{"bond": "C-H", "radicals_formed": "C=CCC(=O)Nc1cccc([CH]O)c1 + hydrogen atom, [H]", "bond_dissociation_enthalpy_kj_per_mol": 348}
{"bond": "C-O", "radicals_formed": "[CH2]c1cccc(NC(=O)CC=C)c1 + hydroxyl radical, [OH]", "bond_dissociation_enthalpy_kj_per_mol": 347}
{"bond": "C-H", "radicals_formed": "C=C[CH]C(=O)Nc1cccc(CO)c1 + hydrogen atom, [H]", "bond_dissociation_enthalpy_kj_per_mol": 346}
{"bond": "C-C", "radicals_formed": "allyl radical, [CH2]C=C + O=[C]Nc1cccc(CO)c1", "bond_dissociation_enthalpy_kj_per_mol": 307}